Geometry (computed, gas phase, Å, at the energy minimum):

50
C17H26N4O2S
C 1.422 2.402 0.597
C 2.355 1.822 2.870
H -4.224 -3.108 -0.604
H -3.409 -2.143 0.604
H -1.113 -2.390 1.102
C -2.190 -3.687 -0.230
C -3.030 -1.540 -1.417
H -3.069 -1.968 -2.423
C 2.767 2.945 0.187
C 3.517 2.701 2.443
N -1.740 0.461 -2.022
C 1.217 1.892 1.883
C -0.880 -3.146 0.346
H -0.214 1.055 3.242
H 2.701 0.788 2.933
H -2.566 -4.468 0.433
H -2.004 -4.170 -1.195
C -3.276 -2.622 -0.371
H 0.980 -1.134 -3.069
H -3.830 -0.804 -1.354
C -0.880 1.936 0.050
H -0.340 -3.936 0.868
H 0.584 -3.372 -1.199
H 3.255 3.759 2.597
C -1.105 1.448 1.335
O -3.370 1.553 -0.514
H 2.719 4.045 0.222
N 3.814 2.413 1.045
S -2.136 1.808 -1.186
C 0.067 -2.555 -0.684
C -0.052 1.431 2.239
C 1.683 -0.969 -1.137
H -0.834 0.606 -2.470
C -1.706 -0.798 -1.266
H -2.091 1.100 1.608
H -1.540 -0.577 -0.204
H 2.001 2.109 3.861
H 0.519 2.806 -1.314
H 2.531 -1.515 -1.554
N 1.092 -1.724 -0.052
H 2.031 -0.004 -0.773
H 2.973 2.662 -0.846
H 4.396 2.483 3.046
O -1.980 2.903 -2.087
C 0.369 2.420 -0.313
H -0.866 -2.209 -2.643
N 0.630 -0.812 -2.179
H 0.638 -1.080 0.589
H 4.702 2.821 0.786
C -0.520 -1.640 -1.778

Structure: O=S(=O)(N[C@H]1CCCC[C@@H]2NCN[C@@H]21)c1ccc2c(c1)CNCC2